Proton affinities (computed, isolated molecules, 298.15 K, ±2 kJ/mol):

**N#CC1OC1C1CC1**

ion formed	atom	proton affinity (kJ/mol)
[NH+]#CC1OC1C1CC1	N	779.8

**COC(=O)CSCc1ccccc1**

ion formed	atom	proton affinity (kJ/mol)
COC(=[OH+])CSCc1ccccc1	O	873.3
COC(=O)C[SH+]Cc1ccccc1	S	858.3
C[OH+]C(=O)CSCc1ccccc1	O	798.7